Computed bond dissociation enthalpy by substituent (gas phase, 298.15 K, ±2 kJ/mol)

substituent,molecule,product,bond dissociation enthalpy (kJ/mol)
tert-butyl,CC(C)(C)c1ccc2ccc(C#N)nc2c1,CC(C)(C)c1[c]c2nc(C#N)ccc2cc1 + [H],478
acetyl,CC(=O)c1ccc2ccc(C#N)nc2c1,CC(=O)c1[c]c2nc(C#N)ccc2cc1 + [H],479
isopropyl,CC(C)c1ccc2ccc(C#N)nc2c1,CC(C)c1[c]c2nc(C#N)ccc2cc1 + [H],482
methyl,Cc1ccc2ccc(C#N)nc2c1,Cc1[c]c2nc(C#N)ccc2cc1 + [H],483
methoxy,COc1ccc2ccc(C#N)nc2c1,COc1[c]c2nc(C#N)ccc2cc1 + [H],484
formyl,N#Cc1ccc2ccc(C=O)cc2n1,N#Cc1ccc2ccc(C=O)[c]c2n1 + [H],486
amino,N#Cc1ccc2ccc(N)cc2n1,N#Cc1ccc2ccc(N)[c]c2n1 + [H],486
hydroxy,N#Cc1ccc2ccc(O)cc2n1,N#Cc1ccc2ccc(O)[c]c2n1 + [H],487
ethynyl,C#Cc1ccc2ccc(C#N)nc2c1,C#Cc1[c]c2nc(C#N)ccc2cc1 + [H],489
methylsulfonyl,CS(=O)(=O)c1ccc2ccc(C#N)nc2c1,CS(=O)(=O)c1[c]c2nc(C#N)ccc2cc1 + [H],489
chloro,N#Cc1ccc2ccc(Cl)cc2n1,N#Cc1ccc2ccc(Cl)[c]c2n1 + [H],490
fluoro,N#Cc1ccc2ccc(F)cc2n1,N#Cc1ccc2ccc(F)[c]c2n1 + [H],495

substituent,molecule,product,bond dissociation enthalpy (kJ/mol)
dimethylamino,COC(=O)CCc1cccc(N(C)C)c1,COC(=O)[CH]Cc1cccc(N(C)C)c1 + [H],393
amino,COC(=O)CCc1cccc(N)c1,COC(=O)[CH]Cc1cccc(N)c1 + [H],394
acetamido,COC(=O)CCc1cccc(NC(C)=O)c1,COC(=O)[CH]Cc1cccc(NC(C)=O)c1 + [H],394
ethynyl,C#Cc1cccc(CCC(=O)OC)c1,C#Cc1cccc(C[CH]C(=O)OC)c1 + [H],395
fluoro,COC(=O)CCc1cccc(F)c1,COC(=O)[CH]Cc1cccc(F)c1 + [H],395
acetyl,COC(=O)CCc1cccc(C(C)=O)c1,COC(=O)[CH]Cc1cccc(C(C)=O)c1 + [H],395
aminomethyl,COC(=O)CCc1cccc(CN)c1,COC(=O)[CH]Cc1cccc(CN)c1 + [H],395
tert-butyl,COC(=O)CCc1cccc(C(C)(C)C)c1,COC(=O)[CH]Cc1cccc(C(C)(C)C)c1 + [H],396
formyl,COC(=O)CCc1cccc(C=O)c1,COC(=O)[CH]Cc1cccc(C=O)c1 + [H],396
nitro,COC(=O)CCc1cccc([N+](=O)[O-])c1,COC(=O)[CH]Cc1cccc([N+](=O)[O-])c1 + [H],396
hydroxy,COC(=O)CCc1cccc(O)c1,COC(=O)[CH]Cc1cccc(O)c1 + [H],396
bromo,COC(=O)CCc1cccc(Br)c1,COC(=O)[CH]Cc1cccc(Br)c1 + [H],399